**Geometry, computed (isolated molecules, Å, at the energy minimum)**

O=S(=O)(Nc1nnns1)C1CCCCC1, C7H12N4O2S2

Rotational constants (GHz): 0.899, 0.327, 0.278

27
C7H12N4O2S2
N 3.311 -3.577 0.194
C -0.549 0.303 -0.539
N 3.904 -2.985 -0.764
S -0.633 -1.273 -1.361
N 3.123 -2.221 -1.568
S 1.653 -3.258 0.191
C -1.939 2.039 0.607
H -2.321 -0.083 0.606
H -0.939 3.032 2.243
H -1.651 2.809 -0.114
H -2.635 0.693 -0.944
C 0.439 1.657 1.313
H 1.130 1.634 2.156
H 0.815 2.411 0.615
H -0.213 0.995 -1.318
N 0.909 -1.577 -1.873
O -0.917 -2.285 -0.394
H -2.945 2.285 0.949
H -1.299 1.339 2.535
C 0.435 0.293 0.626
C -1.962 0.681 -0.088
O -1.403 -1.117 -2.546
H 1.439 0.047 0.278
C -0.959 2.048 1.775
H 0.131 -0.479 1.336
H 1.202 -1.150 -2.739
C 1.873 -2.262 -1.176

CC[C@]1(C#N)CCNC1, C7H12N2

Rotational constants (GHz): 2.262, 1.374, 1.138

21
C7H12N2
C -2.252 -0.497 -1.023
C 0.080 -0.452 0.038
H 2.169 -0.936 0.414
N -0.366 -2.731 1.259
C -0.220 0.757 0.975
H -0.494 0.532 -1.752
H -2.785 -0.462 -1.971
N 1.824 1.120 -0.047
C -0.166 -1.724 0.725
H -0.862 1.458 0.445
H -2.617 0.324 -0.407
H -2.511 -1.431 -0.525
H 2.812 1.332 -0.006
H 1.823 -0.588 -1.293
H 1.086 2.461 1.408
H -0.719 0.459 1.894
C 1.591 -0.301 -0.269
H -0.428 -1.219 -1.901
C -0.752 -0.403 -1.252
C 1.146 1.391 1.217
H 1.641 0.909 2.071

NC[C@@H]1C=C[C@H](C(F)F)C=C1, C8H11F2N

Rotational constants (GHz): 1.868, 0.800, 0.737

22
C8H11F2N
C 1.557 -0.273 0.038
C 0.677 -1.287 -0.623
H -1.473 -1.294 1.081
H -1.098 -1.308 -1.934
H 1.277 -1.859 -1.341
N -0.672 -1.770 1.477
C -0.467 -0.650 -1.347
C 0.157 -2.311 0.416
C -0.779 2.341 0.546
C -0.766 0.647 -1.284
H 1.014 -2.812 0.869
H -1.626 1.033 -1.815
C 1.275 1.027 0.109
F -1.823 2.989 -0.036
H 1.955 1.699 0.620
H -0.162 -1.058 1.986
H 2.464 -0.643 0.503
C 0.054 1.639 -0.512
H 0.365 2.446 -1.186
H -0.415 -3.076 -0.111
F -1.308 1.449 1.423
H -0.208 3.071 1.119